Computed proton affinities (isolated molecules, 298.15 K, machine-learned potential, ±2 kJ/mol)

O=Cc1cccc([N+](=O)[O-])c1-c1ccccc1:

ion formed: atom; proton affinity (kJ/mol)
O=[N+]([O-])c1cccc(C=[OH+])c1-c1ccccc1: O; 836.9

COP(=O)(OC)OC(C)CCO:

COP(=[OH+])(OC)OC(C)CCO: O; 933.4

C=COC(C=C)c1ccc(OC)cc1:

C=COC(C=C)c1ccc([OH+]C)cc1: O; 788.9